**Geometry and vibrations (computed, gas phase, Å, at the energy minimum)**

**CS[C@H]1C[C@@H](F)CCC1=O, C7H11FOS**

21
CS[C@H]1C[C@@H](F)CCC1=O C7H11FOS
F -0.08 2.31 0.75
C 0.32 -1.11 0.25
C -2.68 -1.46 -0.76
H 1.51 0.73 -1.64
H 0.05 1.70 -1.75
H -3.73 -1.38 -0.50
H -0.13 0.01 1.99
H 1.71 2.55 -0.10
H -2.58 -1.72 -1.81
H -0.25 -0.85 -1.77
C 1.68 0.80 1.15
C -0.22 -0.25 -0.87
H 1.24 -1.09 2.16
C 0.60 1.02 -1.11
H 2.62 0.43 0.72
H -2.22 -2.23 -0.14
O 0.37 -2.32 0.15
C 1.04 1.73 0.15
H 1.94 1.35 2.05
S -1.95 0.15 -0.44
C 0.76 -0.37 1.50

Frequencies (harmonic, cm-1): 74, 86, 106, 141, 172, 199, 230, 287, 364, 378, 443, 484, 540, 624, 696, 739, 751, 782, 840, 898, 936, 970, 987, 1001, 1007, 1067, 1087, 1103, 1159, 1202, 1230, 1265, 1285, 1301, 1350, 1363, 1384, 1390, 1399, 1401, 1472, 1474, 1474, 1491, 1492, 1758, 3040, 3044, 3045, 3064, 3073, 3080, 3099, 3104, 3133, 3137, 3149
Zero-point energy: 108.4 kcal/mol
Entropy at 298.15 K (vibrations below 60 cm^-1 counted as 60): 418.7 J/(mol K)
Rotational constants (GHz): 1.633, 1.022, 0.771

**CC(C)c1cnc(C2CC2)nc1, C10H14N2**

26
CC(C)c1cnc(C2CC2)nc1 C10H14N2
H -1.98 -2.87 -2.65
C -1.54 -1.96 -2.23
H 0.33 3.72 0.20
H 0.24 2.80 2.49
N 1.93 0.13 0.15
H 1.94 4.52 0.55
H -2.15 -3.81 -0.30
C -0.77 -2.27 -0.95
H -2.48 -2.22 0.38
C -0.78 0.08 0.01
C -0.08 -1.05 -0.41
C -1.68 -2.91 0.09
H 1.85 3.58 2.89
C 1.20 3.16 2.14
H -2.35 -1.26 -2.03
H 2.92 2.27 1.04
C 1.30 -0.95 -0.31
H 0.02 -2.99 -1.20
C 1.16 1.15 0.53
H -1.86 0.11 -0.02
H 1.93 -1.78 -0.62
H -1.13 -3.17 0.99
H -0.89 -1.52 -2.99
C 1.84 2.35 1.04
N -0.18 1.18 0.48
C 1.25 3.71 0.76

Frequencies (harmonic, cm-1): 37, 52, 92, 135, 170, 232, 235, 271, 281, 289, 395, 408, 471, 492, 554, 581, 654, 701, 793, 811, 826, 843, 913, 920, 933, 939, 964, 976, 996, 1050, 1058, 1068, 1088, 1097, 1138, 1144, 1175, 1212, 1213, 1221, 1246, 1270, 1318, 1351, 1357, 1405, 1411, 1423, 1439, 1461, 1493, 1495, 1499, 1507, 1511, 1518, 1597, 1641, 3030, 3033, 3035, 3107, 3112, 3118, 3120, 3150, 3150, 3152, 3153, 3210, 3242, 3254
Zero-point energy: 140.4 kcal/mol
Entropy at 298.15 K (vibrations below 60 cm^-1 counted as 60): 441.8 J/(mol K)
Rotational constants (GHz): 2.616, 0.468, 0.449

**O=C(O)c1cccc(S(=O)(=O)NCC2CC2)c1, C11H13NO4S**

30
O=C(O)c1cccc(S(=O)(=O)NCC2CC2)c1 C11H13NO4S
C -2.15 0.43 -0.14
C 1.96 0.50 -0.48
H -1.51 -0.03 0.62
H -2.61 1.32 0.29
H 0.05 2.27 1.70
H 4.72 -1.73 -1.54
S -0.23 2.00 -1.13
C 0.95 1.32 -0.00
H -4.66 -1.92 0.38
O 3.97 -1.15 -1.36
H -3.22 -2.55 -1.59
C -2.77 -1.99 -0.78
C 2.74 0.19 1.79
O -0.85 3.10 -0.47
C 2.85 -0.07 0.42
C -3.63 -1.62 0.40
O 0.40 2.12 -2.40
H -1.06 0.09 -1.90
H -1.73 -2.24 -0.58
H 1.65 1.24 3.31
H -3.94 -0.18 -1.25
C 3.96 -0.96 -0.02
C -3.19 -0.56 -0.57
C 0.83 1.60 1.36
H 2.05 0.31 -1.54
H 3.45 -0.26 2.46
O 4.76 -1.47 0.71
H -3.16 -1.62 1.37
C 1.73 1.03 2.25
N -1.38 0.85 -1.31

Frequencies (harmonic, cm-1): 15, 30, 49, 59, 82, 118, 131, 154, 174, 226, 236, 293, 306, 328, 368, 396, 411, 423, 480, 486, 523, 570, 590, 612, 626, 641, 700, 713, 769, 785, 819, 838, 839, 850, 898, 926, 947, 971, 973, 1015, 1017, 1041, 1053, 1083, 1098, 1107, 1113, 1142, 1143, 1183, 1188, 1199, 1204, 1226, 1228, 1281, 1311, 1340, 1348, 1392, 1396, 1432, 1451, 1459, 1475, 1514, 1516, 1523, 1627, 1646, 1802, 2990, 3108, 3140, 3151, 3178, 3198, 3210, 3217, 3219, 3231, 3246, 3557, 3776
Zero-point energy: 147.4 kcal/mol
Entropy at 298.15 K (vibrations below 60 cm^-1 counted as 60): 536.7 J/(mol K)
Rotational constants (GHz): 0.572, 0.258, 0.229

**C=C(C(=O)OC)[C@H]1CC[C@H](/C=N/O)CN1, C10H16N2O3**

31
C=C(C(=O)OC)[C@H]1CC[C@H](/C=N/O)CN1 C10H16N2O3
C -1.72 0.62 0.64
H 0.93 0.99 -0.00
H -4.21 0.00 5.16
H 3.19 1.50 -4.18
O 2.30 -0.23 -3.45
C 2.58 0.67 -4.53
H 0.23 -0.87 3.05
C -1.46 -0.17 1.92
O -3.56 0.59 4.76
H -1.04 0.67 -1.42
C -2.15 0.46 3.08
N -3.04 -0.19 3.72
H 1.56 -2.56 -0.54
H -1.27 -0.96 -0.76
H 1.69 -0.97 1.24
C 0.04 -0.26 2.17
N 0.71 -0.86 1.03
C 1.63 0.33 -2.43
H 0.41 0.76 2.38
H 1.65 1.07 -4.94
H 3.11 0.08 -5.27
C 1.78 -1.88 -1.36
O 1.28 1.48 -2.43
H 2.33 -2.25 -2.21
C 0.57 -0.04 -0.17
H -2.78 0.63 0.40
H -1.42 1.66 0.80
H -1.90 1.48 3.37
C -0.92 0.05 -0.53
H -1.85 -1.19 1.80
C 1.36 -0.62 -1.31

Frequencies (harmonic, cm-1): 32, 43, 56, 69, 119, 130, 160, 169, 182, 224, 233, 254, 292, 354, 366, 393, 396, 413, 447, 469, 487, 515, 562, 641, 692, 725, 803, 833, 843, 872, 882, 940, 944, 964, 971, 983, 1005, 1024, 1035, 1090, 1122, 1131, 1160, 1169, 1186, 1189, 1211, 1225, 1254, 1268, 1290, 1298, 1332, 1338, 1348, 1370, 1387, 1412, 1418, 1434, 1448, 1482, 1483, 1488, 1494, 1496, 1508, 1509, 1677, 1704, 1768, 2931, 2959, 3018, 3044, 3066, 3069, 3084, 3089, 3101, 3108, 3147, 3166, 3180, 3266, 3514, 3847
Zero-point energy: 164.1 kcal/mol
Entropy at 298.15 K (vibrations below 60 cm^-1 counted as 60): 520.5 J/(mol K)
Rotational constants (GHz): 2.037, 0.215, 0.204

**C=C(C(=O)OC)[C@H]1CC[C@H](/C=N\O)CN1, C10H16N2O3**

31
C=C(C(=O)OC)[C@H]1CC[C@H](/C=N\O)CN1 C10H16N2O3
O 1.72 3.68 0.62
H -0.52 1.94 2.69
H -0.16 -0.06 -1.78
H 0.59 -4.02 -3.06
H 0.95 1.71 1.74
C 0.07 -0.38 0.35
C -0.84 -2.58 1.17
H 1.15 -0.21 0.32
C -0.15 -1.87 0.27
H -0.76 2.37 -1.59
H 1.88 -4.50 -1.94
C 0.80 -4.50 -2.11
N 0.61 4.52 0.75
C -0.49 3.88 0.72
C -0.13 1.58 1.73
H -0.96 -3.64 1.05
C -0.73 2.40 0.58
C 0.52 -2.54 -0.88
H -1.25 -2.11 2.05
O 1.34 -2.01 -1.58
H -1.82 2.26 0.63
H 0.81 2.01 -0.87
C -0.55 0.35 -0.85
H -1.63 0.17 -0.84
N -0.41 0.16 1.62
H 0.41 -5.51 -2.10
C -0.26 1.84 -0.77
H -1.35 4.54 0.82
H -1.42 0.02 1.67
H 2.45 4.30 0.65
O 0.13 -3.82 -1.04

Frequencies (harmonic, cm-1): 34, 51, 60, 99, 111, 138, 162, 170, 189, 231, 249, 264, 297, 338, 368, 406, 412, 424, 468, 480, 509, 575, 584, 678, 716, 781, 802, 820, 837, 868, 879, 902, 912, 920, 948, 968, 1006, 1018, 1032, 1061, 1090, 1115, 1146, 1154, 1171, 1186, 1196, 1224, 1274, 1291, 1320, 1333, 1334, 1347, 1361, 1372, 1377, 1382, 1405, 1414, 1443, 1482, 1484, 1496, 1497, 1499, 1508, 1509, 1679, 1705, 1768, 3008, 3010, 3035, 3050, 3059, 3064, 3102, 3109, 3119, 3146, 3166, 3171, 3178, 3266, 3473, 3845
Zero-point energy: 164.6 kcal/mol
Entropy at 298.15 K (vibrations below 60 cm^-1 counted as 60): 513.8 J/(mol K)
Rotational constants (GHz): 1.521, 0.265, 0.245

**C=C(C(=O)OC)[C@H]1CC[C@@H](/C=N/O)CN1, C10H16N2O3**

31
C=C(C(=O)OC)[C@H]1CC[C@@H](/C=N/O)CN1 C10H16N2O3
N -0.54 1.16 0.86
H -0.06 1.93 1.30
N -4.24 -0.83 0.94
H -0.46 -1.39 0.02
C -1.80 1.63 0.30
H 1.11 0.20 2.42
C -0.38 -0.64 -0.77
H -2.36 2.13 1.10
H -1.64 0.40 -2.16
H -3.51 0.83 -0.72
H 2.88 -0.23 2.05
C 2.74 0.01 -0.62
H 5.79 -0.97 -0.47
H 5.18 0.32 -1.55
H 4.64 -1.35 -1.78
H 0.49 1.30 -1.00
C 1.90 0.05 1.70
H 0.24 -1.05 -1.57
C 0.32 0.59 -0.18
H -1.65 2.35 -0.51
H -2.29 -0.82 1.58
O 2.58 0.20 -1.80
C -2.60 0.45 -0.25
C -3.02 -0.47 0.85
O -4.43 -1.69 2.03
C -1.75 -0.27 -1.30
H -2.28 -1.16 -1.66
C 4.94 -0.61 -1.05
H -5.37 -1.88 1.97
O 3.89 -0.41 -0.09
C 1.66 0.22 0.39

Frequencies (harmonic, cm-1): 30, 46, 49, 73, 115, 131, 165, 167, 179, 230, 251, 258, 304, 344, 369, 379, 392, 414, 454, 498, 517, 536, 554, 663, 693, 729, 804, 843, 854, 867, 886, 922, 938, 968, 972, 982, 991, 1019, 1036, 1075, 1083, 1114, 1158, 1166, 1186, 1186, 1210, 1225, 1245, 1264, 1276, 1312, 1334, 1342, 1358, 1370, 1377, 1406, 1417, 1434, 1451, 1482, 1485, 1489, 1496, 1496, 1509, 1510, 1676, 1699, 1768, 2951, 2960, 3030, 3046, 3065, 3074, 3084, 3088, 3106, 3137, 3147, 3166, 3180, 3266, 3515, 3847
Zero-point energy: 164.2 kcal/mol
Entropy at 298.15 K (vibrations below 60 cm^-1 counted as 60): 518.7 J/(mol K)
Rotational constants (GHz): 1.443, 0.250, 0.243